## Geometry (calculated, isolated molecules, Å, at the energy minimum)

### O=[N+]([O-])/C=C\Br, C2H2BrNO2

Rotational constants (GHz): 7.503, 1.195, 1.039

8
O=[N+]([O-])/C=C\Br C2H2BrNO2
O -1.70 -0.65 -0.51
N -0.55 -0.71 -0.91
O -0.19 -1.23 -1.95
C 0.51 -0.15 -0.10
C 0.37 0.71 0.91
Br -1.19 1.43 1.61
H 1.48 -0.46 -0.44
H 1.26 1.06 1.40

### CS(=O)(=O)[C@@H]1C=C(C(=O)O)C1, C6H8O4S

Rotational constants (GHz): 2.475, 0.508, 0.477

19
CS(=O)(=O)[C@@H]1C=C(C(=O)O)C1 C6H8O4S
C 2.66 0.70 1.23
S 0.96 0.43 1.60
O 0.78 -0.97 1.86
O 0.55 1.40 2.58
C 0.14 0.83 0.08
C -1.34 0.50 0.10
C -1.22 -0.41 -0.88
C -2.18 -1.28 -1.58
O -1.87 -2.03 -2.47
O -3.43 -1.15 -1.10
C 0.26 -0.24 -1.06
H 3.21 0.46 2.14
H 2.96 0.03 0.43
H 2.81 1.74 0.96
H 0.40 1.85 -0.18
H -2.15 0.87 0.71
H -3.98 -1.76 -1.61
H 0.58 0.16 -2.02
H 0.86 -1.12 -0.79

### CC(C)(C)[C@@H]1CCC[C@@H](/C=C/c2nnon2)C1, C13H21N3O

Rotational constants (GHz): 0.766, 0.244, 0.208

38
CC(C)(C)[C@@H]1CCC[C@@H](/C=C/c2nnon2)C1 C13H21N3O
C -2.74 -0.16 0.11
C -1.78 0.10 1.27
C -1.92 -1.06 2.25
C -2.20 1.39 1.97
C -0.32 0.17 0.74
C 0.73 0.31 1.84
C 2.14 0.25 1.25
C 2.35 1.36 0.23
C 1.31 1.28 -0.89
C 1.62 0.14 -1.82
C 0.74 -0.74 -2.32
C 1.15 -1.79 -3.24
N 2.44 -1.97 -3.71
N 2.44 -2.96 -4.47
O 1.14 -3.46 -4.52
N 0.35 -2.69 -3.73
C -0.11 1.27 -0.31
H -2.45 -1.06 -0.45
H -3.75 -0.32 0.49
H -2.79 0.67 -0.59
H -1.57 -1.99 1.81
H -1.36 -0.89 3.17
H -2.97 -1.19 2.53
H -3.23 1.30 2.34
H -1.57 1.61 2.83
H -2.18 2.25 1.30
H -0.15 -0.80 0.26
H 0.62 -0.48 2.58
H 0.60 1.26 2.36
H 2.30 -0.72 0.78
H 2.88 0.34 2.05
H 3.36 1.31 -0.19
H 2.26 2.33 0.72
H 1.41 2.19 -1.50
H 2.65 0.05 -2.12
H -0.31 -0.73 -2.07
H -0.83 1.19 -1.12
H -0.27 2.24 0.17

### CC(C)(C)[C@@H]1CCC[C@@H](/C=C\c2nnon2)C1, C13H21N3O

Rotational constants (GHz): 0.761, 0.263, 0.224

38
CC(C)(C)[C@@H]1CCC[C@@H](/C=C\c2nnon2)C1 C13H21N3O
C -0.79 0.11 3.25
C -0.51 -0.71 1.99
C 0.89 -1.32 2.14
C -1.53 -1.84 1.90
C -0.54 0.21 0.75
C -1.87 0.95 0.56
C -1.80 1.94 -0.61
C -1.40 1.24 -1.90
C -0.09 0.45 -1.76
C 1.09 1.37 -1.62
C 2.35 1.09 -1.97
C 2.85 -0.15 -2.54
N 4.15 -0.25 -3.00
N 4.32 -1.41 -3.44
O 3.12 -2.10 -3.28
N 2.21 -1.27 -2.70
C -0.19 -0.51 -0.56
H -0.12 0.97 3.32
H -1.82 0.48 3.28
H -0.63 -0.50 4.14
H 0.97 -1.86 3.09
H 1.66 -0.54 2.13
H 1.12 -2.02 1.34
H -1.34 -2.49 1.04
H -1.47 -2.46 2.80
H -2.55 -1.46 1.84
H 0.23 0.97 0.93
H -2.66 0.22 0.36
H -2.15 1.49 1.46
H -2.77 2.43 -0.74
H -1.08 2.72 -0.36
H -1.31 1.97 -2.72
H -2.19 0.54 -2.19
H 0.05 -0.16 -2.65
H 0.91 2.35 -1.21
H 3.12 1.84 -1.84
H -0.97 -1.24 -0.78
H 0.75 -1.05 -0.47